## Conformers (calculated, isolated molecules, atoms numbered as in the SMILES, hydrogens last, from a machine-learned potential, ±0.004 eV)

### C[Si](C)(C)CC(=O)O/N=C\OC(F)(F)F

{"conformer": "1", "shape": "C1-Si2-C5-C6 53°; Si2-C5-C6-O7 81°; C5-C6-O8-N9 173°; C6-O8-N9-C10 177°; N9-C10-O11-C12 180°", "delta_e_ev": 0.000}
{"conformer": "2", "shape": "C1-Si2-C5-C6 -61°; Si2-C5-C6-O7 85°; C5-C6-O8-N9 176°; C6-O8-N9-C10 -177°; N9-C10-O11-C12 -179°", "delta_e_ev": 0.001}
{"conformer": "3", "shape": "C1-Si2-C5-C6 -59°; Si2-C5-C6-O7 89°; C5-C6-O8-N9 177°; C6-O8-N9-C10 -174°; N9-C10-O11-C12 180°", "delta_e_ev": 0.003}
{"conformer": "4", "shape": "C1-Si2-C5-C6 51°; Si2-C5-C6-O7 -94°; C5-C6-O8-N9 -180°; C6-O8-N9-C10 173°; N9-C10-O11-C12 180°", "delta_e_ev": 0.008}
{"conformer": "5", "shape": "C1-Si2-C5-C6 -159°; Si2-C5-C6-O7 103°; C5-C6-O8-N9 -178°; C6-O8-N9-C10 -167°; N9-C10-O11-C12 178°", "delta_e_ev": 0.013}

### Cc1ccc(/C=N/OC(=O)CN(C)C)cc1

{"conformer": "1", "shape": "C4-C5-C6-N7 -180°; C6-N7-O8-C9 -180°; N7-O8-C9-O10 0°; O8-C9-C11-N12 180°; C9-C11-N12-C13 65°", "delta_e_ev": 0.000}
{"conformer": "2", "shape": "C4-C5-C6-N7 178°; C6-N7-O8-C9 178°; N7-O8-C9-O10 180°; O8-C9-C11-N12 -179°; C9-C11-N12-C13 65°", "delta_e_ev": 0.004}
{"conformer": "3", "shape": "C4-C5-C6-N7 0°; C6-N7-O8-C9 180°; N7-O8-C9-O10 0°; O8-C9-C11-N12 107°; C9-C11-N12-C13 67°", "delta_e_ev": 0.032}
{"conformer": "4", "shape": "C4-C5-C6-N7 -180°; C6-N7-O8-C9 -180°; N7-O8-C9-O10 0°; O8-C9-C11-N12 -178°; C9-C11-N12-C13 70°", "delta_e_ev": 0.033}
{"conformer": "5", "shape": "C4-C5-C6-N7 179°; C6-N7-O8-C9 180°; N7-O8-C9-O10 -179°; O8-C9-C11-N12 -178°; C9-C11-N12-C13 -72°", "delta_e_ev": 0.036}

### Cc1ccc(/C=N\OC(=O)CN(C)C)cc1

{"conformer": "1", "shape": "C4-C5-C6-N7 2°; C6-N7-O8-C9 177°; N7-O8-C9-O10 178°; O8-C9-C11-N12 -179°; C9-C11-N12-C13 65°", "delta_e_ev": 0.000}
{"conformer": "2", "shape": "C4-C5-C6-N7 179°; C6-N7-O8-C9 174°; N7-O8-C9-O10 -1°; O8-C9-C11-N12 31°; C9-C11-N12-C13 -170°", "delta_e_ev": 0.009}
{"conformer": "3", "shape": "C4-C5-C6-N7 179°; C6-N7-O8-C9 174°; N7-O8-C9-O10 0°; O8-C9-C11-N12 30°; C9-C11-N12-C13 -170°", "delta_e_ev": 0.010}
{"conformer": "4", "shape": "C4-C5-C6-N7 -179°; C6-N7-O8-C9 179°; N7-O8-C9-O10 -179°; O8-C9-C11-N12 -177°; C9-C11-N12-C13 166°", "delta_e_ev": 0.030}

### Cc1ccc(/C=N/OC(=O)CN)cc1

{"conformer": "1", "shape": "C4-C5-C6-N7 1°; C6-N7-O8-C9 -178°; N7-O8-C9-O10 -179°; O8-C9-C11-N12 179°; C9-C11-N12-H23 -57°", "delta_e_ev": 0.000}
{"conformer": "2", "shape": "C4-C5-C6-N7 1°; C6-N7-O8-C9 179°; N7-O8-C9-O10 180°; O8-C9-C11-N12 -180°; C9-C11-N12-H23 57°", "delta_e_ev": 0.001}
{"conformer": "3", "shape": "C4-C5-C6-N7 0°; C6-N7-O8-C9 180°; N7-O8-C9-O10 0°; O8-C9-C11-N12 180°; C9-C11-N12-H23 -58°", "delta_e_ev": 0.005}
{"conformer": "4", "shape": "C4-C5-C6-N7 1°; C6-N7-O8-C9 177°; N7-O8-C9-O10 -3°; O8-C9-C11-N12 159°; C9-C11-N12-H23 156°", "delta_e_ev": 0.063}
{"conformer": "5", "shape": "C4-C5-C6-N7 179°; C6-N7-O8-C9 -176°; N7-O8-C9-O10 179°; O8-C9-C11-N12 -70°; C9-C11-N12-H23 61°", "delta_e_ev": 0.069}

### Cc1ccc(/C=N\OC(=O)CN)cc1

{"conformer": "1", "shape": "C4-C5-C6-N7 -1°; C6-N7-O8-C9 179°; N7-O8-C9-O10 179°; O8-C9-C11-N12 -179°; C9-C11-N12-H23 -57°", "delta_e_ev": 0.000}
{"conformer": "2", "shape": "C4-C5-C6-N7 176°; C6-N7-O8-C9 -178°; N7-O8-C9-O10 1°; O8-C9-C11-N12 179°; C9-C11-N12-H23 57°", "delta_e_ev": 0.048}
{"conformer": "3", "shape": "C4-C5-C6-N7 2°; C6-N7-O8-C9 179°; N7-O8-C9-O10 177°; O8-C9-C11-N12 -171°; C9-C11-N12-H23 -148°", "delta_e_ev": 0.058}

### Cc1ccc(/C=N/OC(=O)CS)cc1

{"conformer": "1", "shape": "C4-C5-C6-N7 -1°; C6-N7-O8-C9 180°; N7-O8-C9-O10 179°; O8-C9-C11-S12 -78°; C9-C11-S12-H23 72°", "delta_e_ev": 0.000}
{"conformer": "2", "shape": "C4-C5-C6-N7 178°; C6-N7-O8-C9 176°; N7-O8-C9-O10 0°; O8-C9-C11-S12 98°; C9-C11-S12-H23 60°", "delta_e_ev": 0.012}
{"conformer": "3", "shape": "C4-C5-C6-N7 -6°; C6-N7-O8-C9 -177°; N7-O8-C9-O10 -179°; O8-C9-C11-S12 77°; C9-C11-S12-H23 68°", "delta_e_ev": 0.014}
{"conformer": "4", "shape": "C4-C5-C6-N7 2°; C6-N7-O8-C9 -178°; N7-O8-C9-O10 -2°; O8-C9-C11-S12 153°; C9-C11-S12-H23 37°", "delta_e_ev": 0.019}
{"conformer": "5", "shape": "C4-C5-C6-N7 -1°; C6-N7-O8-C9 -180°; N7-O8-C9-O10 178°; O8-C9-C11-S12 -171°; C9-C11-S12-H23 -27°", "delta_e_ev": 0.030}